Calculated effects of one substituent (isolated molecules)

Length of the C-C bond

substituent	molecule	length of the C-C bond (Å)
formyl	O=Cc1cccc(CCCl)c1	1.505
chloro	ClCCc1cccc(Cl)c1	1.505
ethynyl	C#Cc1cccc(CCCl)c1	1.505
bromo	ClCCc1cccc(Br)c1	1.505
vinyl	C=Cc1cccc(CCCl)c1	1.505
acetyl	CC(=O)c1cccc(CCCl)c1	1.505
methylthio	CSc1cccc(CCCl)c1	1.505
dimethylamino	CN(C)c1cccc(CCCl)c1	1.506

Length of the C=S bond

substituent	molecule	length of the C=S bond (Å)
4-(trifluoromethyl)phenyl	O=C(O)COC(=S)Cc1ccc(C(F)(F)F)cc1	1.625
methoxymethyl	COCCC(=S)OCC(=O)O	1.625
H	CC(=S)OCC(=O)O	1.627
mercapto	O=C(O)COC(=S)CS	1.627
ethyl	CCCC(=S)OCC(=O)O	1.628
tert-butyl	CC(C)(C)CC(=S)OCC(=O)O	1.630
dimethylphosphino	CP(C)CC(=S)OCC(=O)O	1.632